**Computed electron affinities of radicals (gas phase, 298.15 K, machine-learned potential, ±2 kJ/mol)**

radical: anion; electron affinity (kJ/mol)
N#Cc1ccc(C[NH])o1: N#Cc1ccc(C[NH-])o1; 142
N#Cc1ccc(C([NH])=O)o1: N#Cc1ccc(C([NH-])=O)o1; 342
N#Cc1ccc(C([O])=O)o1: N#Cc1ccc(C(=O)[O-])o1; 408
N#Cc1ccc(OP([O])(=O)O)o1: N#Cc1ccc(OP(=O)([O-])O)o1; 508